# Binding of pairs of molecules (computed, isolated molecules, best geometry found, against the relaxed molecules far apart, machine-learned potential, ±0.1 kcal/mol)

pair: energy gained on contact (kcal/mol); closest contact
- CSCSSC with COC (dimethyl ether): 4.7; H···O 2.45 Å